# Tautomers (calculated, gas phase, 298.15 K, ±0.5 kcal/mol)

tautomer A	tautomer B	ΔH (A to B) (kcal/mol)	ΔG (A to B) (kcal/mol)	B at equilibrium (%)
C=C(O)c1cnc(CC)cn1	CCc1cnc(C(C)=O)cn1	-8.3	-9.1	>99
CC=C1C=NC(C(C)=O)C=N1	CCc1cnc(C(C)=O)cn1	-25.2	-25.4	>99
CC=c1cnc(=C(C)O)cn1	CCc1cnc(C(C)=O)cn1	-17.9	-18.5	>99
CCC1=CNC(=C(C)C)C=N1	CCc1cnc(C(C)C)cn1	-22.4	-21.5	>99
CC=C1C=NC(C2CC2)=CN1	CCc1cnc(C2CC2)cn1	-23.5	-22.7	>99
CC=C1C=NC(CO)=CN1	CCc1cnc(CO)cn1	-20.3	-19.8	>99
CC=C1C=NC(F)=CN1	CCc1cnc(F)cn1	-24.6	-23.8	>99
CC=C1C=NC(N(C)C)=CN1	CCc1cnc(N(C)C)cn1	-25.1	-25.2	>99
C=CC1=CNC(=N)CN1	CCc1cnc(N)cn1	-26.6	-26.7	>99
C=CC1=CN=C(N)CN1	CCc1cnc(N)cn1	-25.1	-25.4	>99
CC=C1C=NC(N)=CN1	CCc1cnc(N)cn1	-26.8	-25.5	>99
CCC1=NCC(=N)N=C1	CCc1cnc(N)cn1	-25.8	-25.6	>99
C=C(O)Nc1cnc(CC)cn1	CCc1cnc(NC(C)=O)cn1	-21.7	-22.7	>99
C=C(O)NC1=CNC(=CC)C=N1	CCc1cnc(NC(C)=O)cn1	-48.2	-48.5	>99
CC=C1C=NC(NC(C)=O)=CN1	CCc1cnc(NC(C)=O)cn1	-21.6	-21.2	>99
CCc1cnc(N=C(C)O)cn1	CCc1cnc(NC(C)=O)cn1	-5.6	-6.6	>99
CC=C1C=NC(OC(C)=O)=CN1	CCc1cnc(OC(C)=O)cn1	-23.0	-22.5	>99
C=C(O)Oc1cnc(CC)cn1	CCc1cnc(OC(C)=O)cn1	-21.6	-22.7	>99
C=C(O)OC1=CNC(=CC)C=N1	CCc1cnc(OC(C)=O)cn1	-46.5	-46.9	>99
CCc1c[nH]c(=S)cn1	CCc1cnc(S)cn1	-2.8	-3.2	>99
C=CC1=CN=C(S)CN1	CCc1cnc(S)cn1	-25.7	-26.0	>99
C=CC1=CNC(=S)CN1	CCc1cnc(S)cn1	-17.5	-18.1	>99